# Computed reaction enthalpies from bond strengths (gas phase, 298.15 K, bond dissociation enthalpies in kcal/mol, ±0.5 kcal/mol)

N#Cc1ncsn1 + N -> Nc1ncsn1 + C#N: ΔH -2.3 kcal/mol
  broken: C-C in N#Cc1ncsn1 128.5, N-H in N 107.2
  formed: C-N in Nc1ncsn1 111.7, C-H in C#N 126.3

N#Cc1nn[nH]n1 + CCl -> CC#N + Clc1nn[nH]n1: ΔH -4.4 kcal/mol
  broken: C-C in N#Cc1nn[nH]n1 135.5, C-Cl in CCl 83.6
  formed: C-C in CC#N 122.3, C-Cl in Clc1nn[nH]n1 101.2

N#Cc1nnc(N)[nH]1 + Cl -> Nc1nnc(Cl)[nH]1 + C#N: ΔH 12.3 kcal/mol
  broken: C-C in N#Cc1nnc(N)[nH]1 134.5, Cl-H in Cl 103.0
  formed: C-Cl in Nc1nnc(Cl)[nH]1 98.9, C-H in C#N 126.3